Computed reaction thermochemistry (gas phase, 298.15 K, from a machine-learned potential, ±3 kJ/mol)

reaction	type	reaction enthalpy (kJ/mol)	ΔG (kJ/mol)
C#CCCNC(C)=O + water, O = C#CCCN + acetic acid, CC(=O)O	hydrolysis of the C(=O)-N bond	25.3	21.0
C#CCCNC(C)=O + chlorine, ClCl = C#CCCNC(=O)CCl + hydrogen chloride, Cl	chlorination of a saturated carbon	-111.8	-107.1
C#CCCNC(C)=O + chlorine, ClCl = C#CCC(Cl)NC(C)=O + hydrogen chloride, Cl	chlorination of a saturated carbon	-127.1	-124.6
C#CCCNC(C)=O + hydrogen, [H][H] = C=CCCNC(C)=O	hydrogenation of the C#C bond to C=C	-165.8	-128.9
C#CCCNC(C)=O + methane, C = ethylacetylene, C#CCC + N-methylacetamide, CNC(C)=O	exchange of groups with methane	23.3	11.4
N#CCC(=O)C=CCS + hydrogen chloride, Cl = N#CCC(=O)CC(Cl)CS	addition of hydrogen chloride to the C=C bond	-58.5	-10.7
N#CCC(=O)C=CCS + 1,3-butadiene, C=CC=C = N#CCC(=O)C1CC=CCC1CS	Diels-Alder reaction with 1,3-butadiene	-161.0	-96.3
N#CCC(=O)C=CCS + water, O = NC(=O)CC(=O)C=CCS	addition of water to the C≡N bond	-87.4	-38.5
N#CCC(=O)C=CCS + methane, C = CCC#N + O=CC=CCS	exchange of groups with methane	19.5	11.2
N#CCC(=O)C=CCS + hydrogen bromide, Br = N#CCC(=O)C(Br)CCS	addition of hydrogen bromide to the C=C bond	-58.9	-10.7
N#CCC(=O)C=CCS + hydrogen chloride, Cl = N#CCC(=O)C(Cl)CCS	addition of hydrogen chloride to the C=C bond	-48.9	-1.6
N#CCC(=O)C=CCS + methane, C = acetonitrile, CC#N + CC(=O)C=CCS	exchange of groups with methane	-8.3	-13.7
N#CCC(=O)C=CCS + methanol, CO = COC(O)(C=CCS)CC#N	addition of methanol to the carbonyl group	-37.2	18.2
CSCOC[N+](=O)[O-] + chlorine, ClCl = CSC(Cl)OC[N+](=O)[O-] + hydrogen chloride, Cl	chlorination of a saturated carbon	-116.7	-112.1
CSCOC[N+](=O)[O-] + hydrogen peroxide, OO = CS(=O)COC[N+](=O)[O-] + water, O	oxidation of the sulfur atom with hydrogen peroxide	-206.2	-198.8
CSCOC[N+](=O)[O-] + chlorine, ClCl = O=[N+]([O-])COCSCCl + hydrogen chloride, Cl	chlorination of a saturated carbon	-111.2	-107.3
CSCOC[N+](=O)[O-] + 3 hydrogen, [H][H] = CSCOCN + 2 water, O	reduction of the nitro group with hydrogen	-451.5	-439.1